**Isomers of C5H8OS (computed, gas phase, 298.15 K, machine-learned potential, ±0.007 eV)**

isomer	relative enthalpy (eV)
C[C@@H]1C=C1[S@@](C)=O	0.000
C[C@@H]1C=C1[S@](C)=O	0.012